## Conformers, calculated (isolated molecules, atoms numbered as in the SMILES, hydrogens last, from a machine-learned potential, ±0.4 kJ/mol)

### CO[C@@H]1C[C@@](Cl)(/C=N/O)[C@@H]([C@H](O)SCNO)Cc2[nH]cnc21

{"conformer": "1", "shape": "C1-O2-C3-C4 -171°; C4-C5-C7-N8 3°; C7-N8-O9-H30 -180°; C5-C10-C11-O12 -171°; C10-C11-O12-H33 157°", "energy_above_the_lowest_kj_per_mol": 0.0}
{"conformer": "2", "shape": "C1-O2-C3-C4 -167°; C4-C5-C7-N8 -140°; C7-N8-O9-H30 -177°; C5-C10-C11-O12 -63°; C10-C11-O12-H33 66°; hydrogen bond O12-H···N8 2.00 Å; hydrogen bond O16-H···O12 1.82 Å", "energy_above_the_lowest_kj_per_mol": 1.0}
{"conformer": "3", "shape": "C1-O2-C3-C4 -168°; C4-C5-C7-N8 24°; C7-N8-O9-H30 178°; C5-C10-C11-O12 29°; C10-C11-O12-H33 -68°; hydrogen bond O12-H···N8 2.13 Å", "energy_above_the_lowest_kj_per_mol": 1.5}
{"conformer": "4", "shape": "C1-O2-C3-C4 -168°; C4-C5-C7-N8 164°; C7-N8-O9-H30 179°; C5-C10-C11-O12 -45°; C10-C11-O12-H33 77°; hydrogen bond O12-H···N8 1.95 Å; hydrogen bond N15-H···O12 2.20 Å", "energy_above_the_lowest_kj_per_mol": 4.8}
{"conformer": "5", "shape": "C1-O2-C3-C4 -156°; C4-C5-C7-N8 68°; C7-N8-O9-H30 176°; C5-C10-C11-O12 178°; C10-C11-O12-H33 -170°", "energy_above_the_lowest_kj_per_mol": 8.5}

### CO[C@@H]1C[C@@](Cl)(/C=N\O)[C@@H]([C@H](O)SCNO)Cc2[nH]cnc21

{"conformer": "1", "shape": "C1-O2-C3-C4 -167°; C4-C5-C7-N8 -175°; C7-N8-O9-H30 179°; C5-C10-C11-O12 -58°; C10-C11-O12-H33 171°; hydrogen bond O16-H···N21 2.24 Å", "energy_above_the_lowest_kj_per_mol": 0.0}
{"conformer": "2", "shape": "C1-O2-C3-C4 -155°; C4-C5-C7-N8 -170°; C7-N8-O9-H30 -178°; C5-C10-C11-O12 15°; C10-C11-O12-H33 -173°", "energy_above_the_lowest_kj_per_mol": 8.0}
{"conformer": "3", "shape": "C1-O2-C3-C4 -154°; C4-C5-C7-N8 7°; C7-N8-O9-H30 -178°; C5-C10-C11-O12 -70°; C10-C11-O12-H33 -163°; hydrogen bond O12-H···O16 2.05 Å", "energy_above_the_lowest_kj_per_mol": 9.9}
{"conformer": "4", "shape": "C1-O2-C3-C4 -155°; C4-C5-C7-N8 10°; C7-N8-O9-H30 -178°; C5-C10-C11-O12 -69°; C10-C11-O12-H33 172°; hydrogen bond N15-H···O12 2.22 Å", "energy_above_the_lowest_kj_per_mol": 16.5}

### CO[C@@H]1C[C@](Cl)(/C=N/O)[C@@H]([C@@H](O)SCNO)Cc2[nH]cnc21

{"conformer": "1", "shape": "C1-O2-C3-C4 -167°; C4-C5-C7-N8 -87°; C7-N8-O9-H30 -177°; C5-C10-C11-O12 168°; C10-C11-O12-H33 82°; hydrogen bond O12-H···O16 1.81 Å", "energy_above_the_lowest_kj_per_mol": 0.0}
{"conformer": "2", "shape": "C1-O2-C3-C4 -159°; C4-C5-C7-N8 124°; C7-N8-O9-H30 175°; C5-C10-C11-O12 141°; C10-C11-O12-H33 179°", "energy_above_the_lowest_kj_per_mol": 4.8}
{"conformer": "3", "shape": "C1-O2-C3-C4 -161°; C4-C5-C7-N8 -59°; C7-N8-O9-H30 -177°; C5-C10-C11-O12 83°; C10-C11-O12-H33 174°", "energy_above_the_lowest_kj_per_mol": 7.7}
{"conformer": "4", "shape": "C1-O2-C3-C4 -159°; C4-C5-C7-N8 133°; C7-N8-O9-H30 -134°; C5-C10-C11-O12 151°; C10-C11-O12-H33 90°; hydrogen bond O16-H···N8 1.90 Å", "energy_above_the_lowest_kj_per_mol": 10.1}
{"conformer": "5", "shape": "C1-O2-C3-C4 -90°; C4-C5-C7-N8 -15°; C7-N8-O9-H30 -178°; C5-C10-C11-O12 54°; C10-C11-O12-H33 59°", "energy_above_the_lowest_kj_per_mol": 13.0}

### CO[C@@H]1CC(Cl)(Cl)C[C@@H](S(C)(=O)=O)N1

{"conformer": "1", "shape": "C1-O2-C3-C4 -172°; C8-C9-S10-C11 56°; O2 on C3 axial; Cl6 on C5 axial; Cl7 on C5 equatorial; S10 on C9 equatorial", "energy_above_the_lowest_kj_per_mol": 0.0}
{"conformer": "2", "shape": "C1-O2-C3-C4 -68°; C8-C9-S10-C11 58°; O2 on C3 axial; Cl6 on C5 axial; Cl7 on C5 equatorial; S10 on C9 equatorial", "energy_above_the_lowest_kj_per_mol": 1.9}
{"conformer": "3", "shape": "C1-O2-C3-C4 -168°; C8-C9-S10-C11 -170°; O2 on C3 axial; Cl6 on C5 equatorial; Cl7 on C5 axial; S10 on C9 equatorial", "energy_above_the_lowest_kj_per_mol": 3.3}
{"conformer": "4", "shape": "C1-O2-C3-C4 -67°; C8-C9-S10-C11 -80°; O2 on C3 axial; Cl6 on C5 axial; Cl7 on C5 equatorial; S10 on C9 equatorial", "energy_above_the_lowest_kj_per_mol": 8.7}
{"conformer": "5", "shape": "C1-O2-C3-C4 -168°; C8-C9-S10-C11 -171°", "energy_above_the_lowest_kj_per_mol": 11.4}

### CO[C@@H]1CC(Cl)(Cl)C[C@H](S(C)(=O)=O)N1

{"conformer": "1", "shape": "C1-O2-C3-C4 -167°; C8-C9-S10-C11 172°; O2 on C3 equatorial; Cl6 on C5 axial; Cl7 on C5 equatorial; S10 on C9 equatorial", "energy_above_the_lowest_kj_per_mol": 0.0}
{"conformer": "2", "shape": "C1-O2-C3-C4 -170°; C8-C9-S10-C11 -59°; O2 on C3 equatorial; Cl6 on C5 axial; Cl7 on C5 equatorial; S10 on C9 equatorial", "energy_above_the_lowest_kj_per_mol": 7.2}
{"conformer": "3", "shape": "C1-O2-C3-C4 57°; C8-C9-S10-C11 -61°; O2 on C3 equatorial; Cl6 on C5 axial; Cl7 on C5 equatorial; S10 on C9 equatorial", "energy_above_the_lowest_kj_per_mol": 9.6}
{"conformer": "4", "shape": "C1-O2-C3-C4 -82°; C8-C9-S10-C11 172°; O2 on C3 equatorial; Cl6 on C5 axial; Cl7 on C5 equatorial; S10 on C9 equatorial", "energy_above_the_lowest_kj_per_mol": 11.5}
{"conformer": "5", "shape": "C1-O2-C3-C4 -169°; C8-C9-S10-C11 52°; O2 on C3 equatorial; Cl6 on C5 equatorial; Cl7 on C5 axial; S10 on C9 equatorial", "energy_above_the_lowest_kj_per_mol": 15.7}

### CO[C@@H]1C[C@](Cl)(OC(F)(F)F)Cc2cocc21

{"conformer": "1", "shape": "C1-O2-C3-C4 -73°; C4-C5-O7-C8 -164°; C5-O7-C8-F9 -45°", "energy_above_the_lowest_kj_per_mol": 0.0}
{"conformer": "2", "shape": "C1-O2-C3-C4 -73°; C4-C5-O7-C8 40°; C5-O7-C8-F9 165°", "energy_above_the_lowest_kj_per_mol": 0.2}
{"conformer": "3", "shape": "C1-O2-C3-C4 -164°; C4-C5-O7-C8 -163°; C5-O7-C8-F9 76°", "energy_above_the_lowest_kj_per_mol": 2.0}
{"conformer": "4", "shape": "C1-O2-C3-C4 63°; C4-C5-O7-C8 -163°; C5-O7-C8-F9 -45°", "energy_above_the_lowest_kj_per_mol": 3.4}
{"conformer": "5", "shape": "C1-O2-C3-C4 63°; C4-C5-O7-C8 41°; C5-O7-C8-F9 45°", "energy_above_the_lowest_kj_per_mol": 3.6}